Geometry, computed (gas phase, Å, at the energy minimum)

29
C10H16N2O
H 0.69 -2.41 -1.91
H -2.61 -0.78 4.35
N -0.54 1.37 0.56
C -0.20 0.25 1.24
H 0.79 -1.56 0.50
H -1.35 0.02 5.28
C 1.95 0.71 -2.71
H 2.79 0.69 -2.02
C 0.39 -0.58 0.31
H 0.45 0.45 3.26
C -2.16 0.19 4.57
C -1.61 0.78 3.30
H -0.46 -1.00 2.93
H -1.07 2.14 0.94
C -0.41 0.07 2.70
H 2.27 -1.74 -1.51
C 0.86 -0.28 -2.27
C 0.35 0.13 -0.91
H 1.55 1.72 -2.74
H -2.90 0.86 5.00
C -0.29 -0.24 -3.27
H -0.73 0.76 -3.31
H 2.31 0.45 -3.71
O -2.08 1.78 2.80
H -1.08 -0.94 -2.98
N -0.22 1.32 -0.74
H 0.06 -0.51 -4.27
C 1.44 -1.68 -2.21
H 1.81 -1.97 -3.19

Structure: CC(=O)Cc1cc(C(C)(C)C)n[nH]1

22
C8H10N2O2
C 0.33 2.17 -3.55
O 1.70 0.61 -2.39
H 1.19 2.29 -4.20
H 1.34 -1.45 3.82
N 0.85 -0.65 -0.12
H -2.04 0.37 0.91
C -1.06 -0.04 0.74
O -1.69 -0.77 3.51
C -0.30 0.02 -0.40
H 0.01 -2.06 4.84
H 0.51 -2.91 3.35
H -0.55 1.92 -4.14
H 0.12 3.10 -3.03
C 0.37 -1.94 3.82
C -0.63 -1.13 3.05
H -1.30 1.45 -1.60
C -0.28 -0.77 1.65
H -1.11 -0.10 -2.37
C 0.60 1.10 -2.54
N 0.89 -1.13 1.12
C -0.60 0.63 -1.73
H 1.65 -0.71 -0.73

Structure: CC(=O)Cc1cc(C(C)=O)n[nH]1